## Geometry, calculated (isolated molecules, Å, at the energy minimum)

41
C13H19F4NO3Si
H -1.512 3.351 -1.640
C -1.611 0.078 -2.045
H -1.392 1.651 2.355
C -1.434 0.218 -0.537
H -1.022 4.210 -0.191
F -3.553 4.525 -0.576
O -2.205 -1.205 1.804
C 0.861 -2.476 0.461
O 1.227 -1.232 -1.465
C -1.063 -1.609 1.186
H -0.653 0.071 -2.563
H -2.131 -0.849 -2.285
H 0.191 0.892 2.196
H 0.063 2.651 2.272
C 0.452 -1.497 -0.372
H 2.160 -4.076 -0.274
C 1.133 1.950 -0.756
H 1.789 1.131 -0.462
Si -0.547 1.798 0.033
H 3.309 -3.186 1.724
C -2.959 3.410 -0.124
C -0.123 -2.561 1.505
H 4.285 -2.910 0.276
H 1.070 1.943 -1.845
O 3.431 -1.241 1.008
C 3.359 -2.635 0.780
C -1.528 3.312 -0.550
H -0.155 -3.217 2.357
F -3.091 3.420 1.212
H -2.417 0.207 -0.064
H 2.566 -0.973 1.336
C 2.192 -2.275 -1.452
H -2.421 -1.849 2.480
F 1.857 -3.157 -2.449
H -2.206 0.908 -2.422
C -0.412 1.748 1.888
C 2.155 -3.002 -0.080
H 1.604 2.886 -0.451
H 3.153 -1.838 -1.708
F -3.691 2.378 -0.579
N -0.732 -0.946 0.017

Structure: C[C@@H](n1c(O)cc2c1O[C@H](F)[C@H]2CO)[Si](C)(C)CC(F)(F)F